Calculated reaction enthalpies from bond strengths (isolated molecules, 298.15 K, bond dissociation enthalpies in kcal/mol, ±0.5 kcal/mol)

OCc1cc(O)no1 + methane, C -> COc1cc(CO)on1 + hydrogen, [H][H]
Broken: O-H in OCc1cc(O)no1 92.6, C-H in methane, C 104.7
Formed: O-C in COc1cc(CO)on1 70.4, H-H in hydrogen, [H][H] 104.1
ΔH = 197.3 - 174.5 = 22.8 kcal/mol

CC(=O)C(C)=C=O + hydrogen bromide, Br -> bromomethane, CBr + CC(=O)C=C=O
Broken: C-C in CC(=O)C(C)=C=O 96.6, Br-H in hydrogen bromide, Br 87.2
Formed: C-Br in bromomethane, CBr 70.2, C-H in CC(=O)C=C=O 106.8
ΔH = 183.8 - 177.0 = 6.8 kcal/mol

c1csc(N2CC2)c1 + water, O -> ON1CC1 + thiophene, c1ccsc1
Broken: N-C in c1csc(N2CC2)c1 94.7, O-H in water, O 118.6
Formed: N-O in ON1CC1 60.0, C-H in thiophene, c1ccsc1 117.9
ΔH = 213.3 - 177.9 = 35.4 kcal/mol

CC(C)(C)c1cccc(OCC(F)(F)F)c1 + hydrogen bromide, Br -> CC(C)(C)c1cccc(Br)c1 + OCC(F)(F)F
Broken: C-O in CC(C)(C)c1cccc(OCC(F)(F)F)c1 101.8, Br-H in hydrogen bromide, Br 87.2
Formed: C-Br in CC(C)(C)c1cccc(Br)c1 82.2, O-H in OCC(F)(F)F 107.5
ΔH = 189.0 - 189.7 = -0.7 kcal/mol